Distorted molecules: calculated positions (Å) and forces (eV/Å, ±0.009); atoms in the order of the SMILES, hydrogens last

**C=C[C@@H](S/C=C/[S@](C)=O)[C@@H]1CO1**

Energy above the relaxed shape: 4.197 eV

{"atoms": ["C", "C", "C", "S", "C", "C", "S", "C", "O", "C", "C", "O", "H", "H", "H", "H", "H", "H", "H", "H", "H", "H", "H", "H"],
 "positions": [[-3.258, 2.057, -2.112], [-2.793, 0.823, -1.359], [-1.544, 0.669, -0.635], [-0.583, -0.87, -1.035], [0.531, -1.006, 0.18], [1.591, -1.661, 0.101], [2.849, -1.827, 1.34], [2.612, -3.369, 1.845], [2.136, -0.854, 2.359], [-0.552, 1.9, -0.742], [0.301, 2.294, 0.238], [-0.807, 3.096, -0.272], [-2.482, 2.732, -2.176], [-4.138, 1.867, -2.542], [-3.504, 0.071, -1.193], [-1.623, 0.666, 0.631], [0.344, -0.401, 0.988], [1.845, -2.254, -0.904], [1.526, -3.509, 2.337], [2.86, -3.946, 1.014], [3.251, -3.48, 2.717], [-0.215, 1.955, -1.858], [1.27, 2.771, -0.148], [0.193, 2.024, 1.289]],
 "forces": [[4.72, -6.961, 5.175], [-1.893, 4.931, -2.532], [2.671, 1.715, 4.602], [-2.534, 0.268, -2.549], [-2.898, 2.807, 0.707], [6.177, -5.889, -3.892], [-2.603, 7.037, 0.697], [-3.307, -2.115, 3.992], [2.167, -1.821, -0.828], [-2.191, -5.356, -7.68], [4.123, 2.891, 1.908], [-1.283, 2.738, 2.178], [0.647, 2.028, -0.733], [-3.175, 0.415, -1.832], [-0.946, -1.072, -0.105], [-0.632, -0.423, -3.132], [-0.301, 1.099, 2.23], [-0.545, 1.234, 2.113], [2.132, 0.177, -1.665], [0.256, -1.748, -0.985], [0.518, -0.426, -0.239], [-0.089, -0.406, 1.756], [-1.223, -1.062, 1.228], [0.207, -0.064, -0.413]]}

**C[S@@](=O)[C@@H](C#N)Cc1ccc(C(F)(F)F)cc1**

Energy above the relaxed shape: 0.506 eV

{"atoms": ["C", "S", "O", "C", "C", "N", "C", "C", "C", "C", "C", "C", "F", "F", "F", "C", "C", "H", "H", "H", "H", "H", "H", "H", "H", "H", "H"],
 "positions": [[2.39, -3.202, 1.043], [0.951, -2.155, 0.97], [0.23, -2.337, 2.293], [1.873, -0.562, 1.294], [2.628, -0.214, 0.071], [3.233, 0.008, -0.885], [0.815, 0.571, 1.615], [-0.201, 0.833, 0.55], [-1.439, 0.154, 0.587], [-2.366, 0.384, -0.431], [-2.053, 1.308, -1.484], [-3.016, 1.554, -2.563], [-3.834, 2.607, -2.185], [-2.525, 1.895, -3.721], [-3.867, 0.529, -2.784], [-0.789, 1.942, -1.506], [0.11, 1.716, -0.463], [2.064, -4.222, 0.893], [2.899, -3.06, 1.993], [3.055, -2.909, 0.188], [2.508, -0.727, 2.121], [0.294, 0.157, 2.539], [1.399, 1.46, 1.886], [-1.625, -0.508, 1.35], [-3.297, -0.081, -0.391], [-0.592, 2.614, -2.36], [1.073, 2.184, -0.529]],
 "forces": [[0.852, 0.454, -1.09], [-0.521, 0.417, 2.085], [0.461, -0.009, -1.447], [-1.439, 0.992, -2.359], [-0.25, -0.442, 1.175], [0.221, 0.15, -0.502], [0.142, -1.488, 1.693], [-0.031, -0.475, 0.427], [0.742, 2.088, -2.366], [1.782, 1.653, -0.573], [1.57, -1.258, 1.445], [-2.602, 0.766, 0.541], [0.452, -0.546, -0.201], [0.864, 0.138, -0.751], [0.507, 0.073, 0.248], [-1.319, -0.038, -0.485], [-0.438, 0.12, -1.072], [-0.077, -0.177, 0.117], [-0.082, -0.098, 0.044], [-0.492, -0.282, 0.736], [0.737, -0.21, 0.915], [0.614, 0.749, -0.971], [-0.293, -0.159, -0.078], [-0.508, -1.416, 1.622], [-1.373, -0.718, -0.137], [0.185, -0.433, 0.744], [0.293, 0.147, 0.237]]}

**COc1ccc(/C=C/OC[SiH3])cc1**

Energy above the relaxed shape: 0.282 eV

{"atoms": ["C", "O", "C", "C", "C", "C", "C", "C", "O", "C", "Si", "C", "C", "H", "H", "H", "H", "H", "H", "H", "H", "H", "H", "H", "H", "H", "H"],
 "positions": [[0.536, -4.337, 3.102], [0.848, -2.985, 3.371], [0.621, -2.092, 2.37], [0.127, -2.424, 1.112], [-0.086, -1.449, 0.079], [0.22, -0.09, 0.433], [0.007, 0.987, -0.543], [-0.903, 0.92, -1.522], [-1.161, 1.851, -2.475], [-0.355, 3.025, -2.444], [-0.895, 4.123, -3.874], [0.73, 0.218, 1.701], [0.928, -0.762, 2.657], [-0.521, -4.459, 2.861], [0.766, -4.884, 4.01], [1.141, -4.726, 2.281], [-0.1, -3.447, 0.855], [-0.409, -1.711, -0.826], [0.61, 1.876, -0.42], [-1.56, 0.069, -1.641], [-0.478, 3.544, -1.487], [0.703, 2.757, -2.535], [-0.083, 5.355, -3.831], [-2.322, 4.465, -3.734], [-0.672, 3.426, -5.152], [0.964, 1.246, 1.942], [1.316, -0.518, 3.636]],
 "forces": [[-0.001, -0.019, 0.016], [-0.022, -0.03, -0.022], [-0.071, 0.185, -0.269], [-0.431, 0.454, -1.501], [2.255, 1.754, 6.243], [-0.522, -1.134, -1.101], [0.075, 0.135, 0.105], [-0.031, 0.007, -0.032], [0.026, 0.0, 0.016], [-0.03, 0.005, 0.007], [-0.011, -0.001, 0.016], [-0.094, -0.283, -0.149], [0.005, -0.005, 0.032], [0.008, 0.004, 0.001], [0.001, 0.008, 0.0], [-0.001, 0.0, -0.008], [0.028, -0.124, 0.123], [-1.185, -0.985, -3.37], [-0.009, 0.028, -0.021], [-0.001, 0.017, 0.0], [0.0, -0.009, -0.021], [0.01, 0.002, 0.006], [0.002, 0.002, -0.004], [0.011, 0.0, 0.002], [0.002, -0.004, -0.013], [-0.016, -0.005, -0.05], [0.005, -0.005, -0.004]]}

**C/N=C/C=C\N(C)C**

Energy above the relaxed shape: 0.599 eV

{"atoms": ["C", "N", "C", "C", "C", "N", "C", "C", "H", "H", "H", "H", "H", "H", "H", "H", "H", "H", "H", "H"],
 "positions": [[-2.91, 1.967, -1.165], [-1.5, 1.832, -1.459], [-0.85, 0.98, -0.762], [0.575, 0.8, -0.97], [1.46, -0.06, -0.411], [1.305, -1.131, 0.431], [2.431, -1.469, 1.277], [-0.074, -1.491, 0.866], [-3.487, 1.733, -2.059], [-3.126, 3.003, -0.905], [-3.246, 1.319, -0.346], [-1.363, 0.406, 0.013], [0.994, 1.486, -1.693], [2.495, 0.072, -0.703], [3.357, -1.291, 0.738], [2.449, -0.878, 2.2], [2.382, -2.524, 1.542], [-0.36, -0.748, 1.689], [0.092, -2.445, 1.462], [-0.708, -1.571, 0.155]],
 "forces": [[0.007, 0.029, 0.002], [-0.018, 0.015, 0.004], [0.06, -0.029, -0.018], [-0.076, 0.046, -0.018], [0.186, -0.084, 0.033], [-1.251, 0.062, -0.758], [-0.431, -0.093, 0.13], [6.417, 0.42, 7.712], [-0.011, -0.004, -0.009], [-0.002, -0.018, 0.005], [-0.002, 0.0, -0.005], [-0.012, 0.024, -0.013], [0.0, 0.003, -0.008], [0.039, 0.049, -0.004], [-0.042, 0.018, -0.043], [0.006, -0.011, 0.007], [0.011, -0.018, 0.026], [-0.216, -0.751, -1.243], [-0.64, 0.825, -1.025], [-4.024, -0.485, -4.776]]}

**N#C/C=C(/c1ccc([N+](=O)[O-])cc1)C1CC1**

Energy above the relaxed shape: 0.156 eV

{"atoms": ["N", "C", "C", "C", "C", "C", "C", "C", "N", "O", "O", "C", "C", "C", "C", "C", "H", "H", "H", "H", "H", "H", "H", "H", "H", "H"],
 "positions": [[0.95, 3.035, -3.9], [0.548, 2.616, -2.897], [0.05, 2.101, -1.661], [0.37, 0.873, -1.212], [-0.208, 0.421, 0.08], [-1.515, -0.062, 0.129], [-2.069, -0.486, 1.33], [-1.291, -0.419, 2.475], [-1.867, -0.868, 3.749], [-1.164, -0.788, 4.745], [-3.011, -1.295, 3.733], [0.01, 0.06, 2.462], [0.549, 0.479, 1.253], [1.243, -0.043, -1.97], [2.131, -1.048, -1.269], [0.927, -1.524, -2.009], [-0.599, 2.749, -1.091], [-2.102, -0.102, -0.778], [-3.078, -0.862, 1.391], [0.572, 0.103, 3.381], [1.558, 0.864, 1.22], [1.641, 0.377, -2.882], [3.103, -1.21, -1.707], [2.099, -1.087, -0.191], [0.086, -1.864, -1.423], [1.052, -1.981, -2.881]],
 "forces": [[0.005, 0.007, -0.014], [-0.006, -0.014, 0.019], [0.015, -0.02, 0.005], [-0.004, 0.024, -0.021], [0.049, 0.011, -0.014], [-0.054, -0.014, 0.001], [0.02, -0.004, 0.021], [-0.014, 0.002, -0.034], [0.005, 0.0, 0.027], [-0.012, -0.004, -0.013], [0.012, 0.007, -0.003], [-0.009, 0.003, -0.002], [0.007, -0.006, 0.015], [-0.002, 0.002, 0.063], [-0.042, 0.028, 0.065], [-0.503, 1.745, 3.35], [-0.004, 0.003, 0.004], [0.012, -0.001, 0.008], [-0.002, 0.001, -0.006], [0.007, 0.003, 0.004], [-0.014, -0.002, -0.002], [-0.001, -0.002, -0.018], [0.007, -0.008, -0.012], [0.009, 0.008, -0.023], [0.008, 0.032, 0.047], [0.51, -1.8, -3.464]]}

**CO/C(CP(C)C)=N\CC1CC1**

Energy above the relaxed shape: 5.009 eV

{"atoms": ["C", "O", "C", "C", "P", "C", "C", "N", "C", "C", "C", "C", "H", "H", "H", "H", "H", "H", "H", "H", "H", "H", "H", "H", "H", "H", "H", "H", "H", "H"],
 "positions": [[0.12, -0.779, 3.212], [-0.429, -1.064, 2.019], [-0.314, -0.066, 0.858], [0.256, 1.16, 1.081], [2.129, 1.2, 0.815], [2.17, 0.825, -0.985], [2.268, 2.987, 0.987], [-0.883, -0.515, -0.113], [-1.466, -1.873, -0.194], [-1.945, -2.068, -1.716], [-2.53, -1.065, -2.332], [-1.29, -1.411, -2.896], [1.157, -0.257, 3.117], [0.198, -1.526, 3.799], [-0.454, 0.003, 3.631], [-0.129, 1.727, 0.406], [-0.008, 1.6, 2.153], [3.139, 0.86, -1.41], [1.618, 1.53, -1.546], [2.017, -0.338, -1.11], [3.289, 3.269, 0.639], [1.669, 3.461, 0.214], [2.33, 3.456, 1.913], [-2.206, -1.955, 0.399], [-0.615, -2.554, 0.057], [-2.361, -3.037, -1.713], [-2.643, 0.048, -1.905], [-3.455, -1.194, -3.011], [-0.436, -0.858, -2.478], [-1.073, -2.136, -3.869]],
 "forces": [[2.547, 7.339, -2.809], [-0.03, 0.262, -3.511], [-1.848, -5.915, 4.375], [3.729, 0.778, 6.05], [-0.11, -1.194, 1.263], [0.311, -2.294, 0.817], [2.037, 0.317, -3.278], [-1.398, -0.562, -3.376], [6.919, 1.602, -6.05], [3.201, -4.895, 6.366], [-8.336, 9.093, -4.049], [4.562, -3.013, -2.073], [-1.197, -1.186, 0.122], [0.35, -5.411, 3.797], [-0.824, 0.797, 1.342], [-2.329, 4.09, -4.133], [0.725, -0.963, -2.208], [1.468, 0.504, 0.13], [-1.339, 0.09, -0.874], [-0.772, 2.438, 0.171], [-0.239, -0.513, -0.131], [-0.597, 0.49, 0.472], [-0.988, 0.332, 1.869], [-5.22, -0.749, 4.249], [-1.033, 0.134, -0.15], [-0.399, -1.044, -0.816], [0.528, -2.652, -0.514], [1.385, -0.159, 1.243], [-0.22, -0.055, -0.901], [-0.881, 2.336, 2.604]]}

**O=C(O)/C=C\c1cccc(CC(=O)O)c1**

Energy above the relaxed shape: 2.658 eV

{"atoms": ["O", "C", "O", "C", "C", "C", "C", "C", "C", "C", "C", "C", "O", "O", "C", "H", "H", "H", "H", "H", "H", "H", "H", "H", "H"],
 "positions": [[-2.427, -1.821, -1.855], [-1.961, -0.733, -1.979], [-2.199, 0.293, -1.157], [-0.813, -0.414, -3.026], [0.421, -0.003, -2.76], [0.884, 0.44, -1.397], [1.628, 1.574, -1.223], [2.076, 1.969, 0.179], [1.594, 1.226, 1.236], [0.881, 0.17, 1.016], [0.374, -0.732, 2.224], [-1.106, -0.821, 2.382], [-1.805, -0.45, 1.649], [-1.376, -1.436, 3.603], [0.528, -0.332, -0.225], [-2.623, 0.005, -0.439], [-1.087, -0.738, -3.97], [1.12, 0.259, -3.435], [1.983, 2.187, -2.006], [2.58, 2.837, 0.252], [1.947, 1.479, 2.25], [0.765, -1.79, 2.18], [0.837, -0.358, 3.202], [-2.354, -1.467, 3.64], [-0.004, -1.254, -0.342]],
 "forces": [[-0.627, -0.701, -0.17], [2.761, 1.002, -0.485], [2.596, 2.042, -4.823], [-1.473, -0.461, 2.135], [-1.544, 0.811, 3.892], [-1.228, -1.905, 0.707], [1.525, 0.809, 4.254], [-3.246, -3.175, -4.192], [3.852, 4.628, 1.292], [-4.251, -7.064, 1.079], [2.911, 0.344, 0.846], [10.49, -4.679, 9.889], [-10.935, 4.776, -9.646], [-1.265, 0.353, -0.817], [0.898, 2.059, -1.601], [-2.804, -1.876, 4.568], [-0.372, -0.411, -1.865], [1.891, 0.203, -2.904], [0.117, 0.448, -0.897], [1.819, 2.58, 0.512], [-0.493, -0.062, -0.496], [-0.333, 1.025, -0.3], [-0.735, -0.348, -1.257], [0.629, -0.128, 0.213], [-0.181, -0.271, 0.066]]}